Conformers, calculated (isolated molecules, atoms numbered as in the SMILES, hydrogens last, from a machine-learned potential, ±0.1 kcal/mol):

NS(=O)(=O)[C@@H]1CCC[C@H]1Sc1cc2nncnc2cn1:

conformer,shape,relative energy (kcal/mol)
1,H21-N1-S2-O3 -43°; N1-S2-C5-C6 -179°; C8-C9-S10-C11 -116°; C9-S10-C11-C12 146°; hydrogen bond N1-H···N20 2.09 Å,0.00
2,H21-N1-S2-O3 -9°; N1-S2-C5-C6 -179°; C8-C9-S10-C11 -74°; C9-S10-C11-C12 170°,0.71
3,H21-N1-S2-O3 6°; N1-S2-C5-C6 -63°; C8-C9-S10-C11 -149°; C9-S10-C11-C12 -146°,0.82
4,H21-N1-S2-O3 4°; N1-S2-C5-C6 -60°; C8-C9-S10-C11 -76°; C9-S10-C11-C12 176°,1.15
5,H21-N1-S2-O3 132°; N1-S2-C5-C6 -68°; C8-C9-S10-C11 57°; C9-S10-C11-C12 -160°,1.21

C=C[C@@H](OC/C=C/C#CC)C(N)=O:

conformer,shape,relative energy (kcal/mol)
1,C1-C2-C3-O4 -4°; C2-C3-O4-C5 -86°; C3-O4-C5-C6 -73°; O4-C5-C6-C7 121°; C2-C3-C11-N12 -124°,0.00
2,C1-C2-C3-O4 5°; C2-C3-O4-C5 -158°; C3-O4-C5-C6 -173°; O4-C5-C6-C7 0°; C2-C3-C11-N12 -105°,0.03
3,C1-C2-C3-O4 3°; C2-C3-O4-C5 -159°; C3-O4-C5-C6 -175°; O4-C5-C6-C7 122°; C2-C3-C11-N12 -104°,0.25
4,C1-C2-C3-O4 119°; C2-C3-O4-C5 -75°; C3-O4-C5-C6 173°; O4-C5-C6-C7 122°; C2-C3-C11-N12 -125°,1.03
5,C1-C2-C3-O4 117°; C2-C3-O4-C5 -76°; C3-O4-C5-C6 173°; O4-C5-C6-C7 -6°; C2-C3-C11-N12 -129°,1.12

CC#C[C@@H](C=O)CSC:

conformer,shape,relative energy (kcal/mol)
1,C3-C4-C5-O6 -114°; C3-C4-C7-S8 -169°; C4-C7-S8-C9 -57°,0.00
2,C3-C4-C5-O6 136°; C3-C4-C7-S8 71°; C4-C7-S8-C9 -84°,0.43
3,C3-C4-C5-O6 115°; C3-C4-C7-S8 166°; C4-C7-S8-C9 -81°,0.60
4,C3-C4-C5-O6 133°; C3-C4-C7-S8 65°; C4-C7-S8-C9 172°,0.69
5,C3-C4-C5-O6 -144°; C3-C4-C7-S8 62°; C4-C7-S8-C9 69°,0.85

OB(O)/C=C/C=N\C1CC1:

conformer,shape,relative energy (kcal/mol)
1,H11-O1-B2-O3 0°; O1-B2-O3-H12 180°; O1-B2-C4-C5 -3°; C4-C5-C6-N7 178°; C6-N7-C8-C9 -145°,0.00
2,H11-O1-B2-O3 0°; O1-B2-O3-H12 178°; O1-B2-C4-C5 172°; C4-C5-C6-N7 178°; C6-N7-C8-C9 146°,0.69
3,H11-O1-B2-O3 0°; O1-B2-O3-H12 0°; O1-B2-C4-C5 -1°; C4-C5-C6-N7 179°; C6-N7-C8-C9 -145°,2.36